Calculated bonds broken and formed (gas phase, 298.15 K, bond dissociation enthalpies in kJ/mol, machine-learned potential, ±2 kJ/mol)

COC(=O)CSSCF + ClCl → Cl + O=C(CSSCF)OCCl
Broken: H-C in COC(=O)CSSCF 419.1, Cl-Cl in ClCl 242.0
Formed: H-Cl in Cl 431.1, C-Cl in O=C(CSSCF)OCCl 343.8
ΔH = 661.1 - 774.9 = -113.8 kJ/mol

COCCSSCB(O)O + CCl → CSSCB(O)O + COCCCl
Broken: S-C in COCCSSCB(O)O 242.3, C-Cl in CCl 349.7
Formed: S-C in CSSCB(O)O 241.8, C-Cl in COCCCl 354.7
ΔH = 592.0 - 596.5 = -4.5 kJ/mol